**Isomers (calculated, isolated molecules, 298.15 K)**

C9H15F (±0.8 kJ/mol)

isomer: ΔH relative to the lowest isomer listed (kJ/mol)
- F[C@@H]1CCC[C@@H](C2CC2)C1: 0.0
- F[C@@H]1CCC[C@H](C2CC2)C1: 0.2

C10H14N4O2S (±3 kJ/mol)

- O=C(O)C1(SCc2ccnnc2)CNCNC1: 0.0
- O=C(c1ncsn1)N1CCC[C@@H]2C[C@@H](NO)[C@@H]21: 93.5

C7H12N3OP (±0.9 kJ/mol)

- C[C@@H]1Oc2nn[nH]c2[C@H]1P(C)C: 0.0
- C[C@@H]1Oc2nn[nH]c2[C@@H]1P(C)C: 4.3

C9H9NO2 (±0.9 kJ/mol)

- CC(=O)c1cccc(/C=N/O)c1: 0.0
- CC(=O)c1cccc(/C=N\O)c1: 8.7

C14H27NSi (±1.1 kJ/mol)

- C[C@@]12CCCC[C@@H]1CCN2/C=C/[Si](C)(C)C: 0.0
- C[C@@]12CCCC[C@H]1CCN2/C=C/[Si](C)(C)C: 9.9
- C[C@@]12CCCC[C@@H]1CCN2/C=C\[Si](C)(C)C: 20.4
- C[C@@]12CCCC[C@H]1CCN2/C=C\[Si](C)(C)C: 30.2

C18H25NO (±1.3 kJ/mol)

- C[C@@H](Nc1ccccc1)[C@@]12CCC[C@@]13CCC[C@H]3OC2: 0.0
- C[C@@H](Nc1ccccc1)[C@]12CCC[C@@]13CCC[C@H]3OC2: 83.6

C5H9NO3S (±1.9 kJ/mol)

- CC(=O)OCN(C=O)CS: 0.0
- CC(=O)N[C@@H](O)C(=O)CS: 2.7
- C/N=C(\CC=O)S(C)(=O)=O: 171.3

C11H11ClO3 (±3 kJ/mol)

- O=C(O)CCC(=O)Cc1ccc(Cl)cc1: 0.0
- CC(=O)OCC(=O)Cc1ccc(Cl)cc1: 47.0
- CC(=O)CC(=O)OCc1ccc(Cl)cc1: 50.0
- O=C(/C=C(\O)Oc1ccccc1)CCCl: 83.3
- O=C(/C=C(\O)CO)Cc1ccc(Cl)cc1: 90.0